**Conformers of CC(=O)OCOC(=S)CN(C)C, computed (isolated molecules, atoms numbered as in the SMILES, hydrogens last, from a machine-learned potential, ±0.4 kJ/mol)**

| conformer | shape | ΔE (kJ/mol) |
| --- | --- | --- |
| 1 | C1-C2-O4-C5 178°; C2-O4-C5-O6 -80°; O4-C5-O6-C7 178°; C5-O6-C7-S8 3°; O6-C7-C9-N10 82° | 0.00 |
| 2 | C1-C2-O4-C5 178°; C2-O4-C5-O6 -81°; O4-C5-O6-C7 -177°; C5-O6-C7-S8 1°; O6-C7-C9-N10 -81° | 2.96 |
| 3 | C1-C2-O4-C5 178°; C2-O4-C5-O6 -80°; O4-C5-O6-C7 179°; C5-O6-C7-S8 1°; O6-C7-C9-N10 -61° | 4.82 |
| 4 | C1-C2-O4-C5 175°; C2-O4-C5-O6 -85°; O4-C5-O6-C7 -80°; C5-O6-C7-S8 -5°; O6-C7-C9-N10 -60° | 6.42 |
| 5 | C1-C2-O4-C5 -179°; C2-O4-C5-O6 82°; O4-C5-O6-C7 79°; C5-O6-C7-S8 -2°; O6-C7-C9-N10 -64° | 6.83 |